Conformers (calculated, gas phase, atoms numbered as in the SMILES, hydrogens last, from a machine-learned potential, ±0.1 kcal/mol)

CC(=O)C[C@H](O)[C@H](O)Cc1ccc(C)cc1

conformer	shape	relative energy (kcal/mol)
1	C1-C2-C4-C5 -167°; C2-C4-C5-O6 -58°; C4-C5-O6-H23 57°; C4-C5-C7-O8 63°; C5-C7-O8-H25 49°; hydrogen bond O6-H···O3 1.98 Å; hydrogen bond O8-H···O6 2.20 Å	0.00
2	C1-C2-C4-C5 -171°; C2-C4-C5-O6 -61°; C4-C5-O6-H23 61°; C4-C5-C7-O8 -56°; C5-C7-O8-H25 -172°; hydrogen bond O6-H···O3 2.04 Å	0.00
3	C1-C2-C4-C5 -99°; C2-C4-C5-O6 66°; C4-C5-O6-H23 176°; C4-C5-C7-O8 -39°; C5-C7-O8-H25 75°; hydrogen bond O8-H···O3 1.98 Å	0.91
4	C1-C2-C4-C5 -176°; C2-C4-C5-O6 -177°; C4-C5-O6-H23 -171°; C4-C5-C7-O8 172°; C5-C7-O8-H25 -173°; hydrogen bond O6-H···O8 2.13 Å	2.31
5	C1-C2-C4-C5 -166°; C2-C4-C5-O6 -177°; C4-C5-O6-H23 -175°; C4-C5-C7-O8 177°; C5-C7-O8-H25 -177°; hydrogen bond O6-H···O8 2.18 Å	2.45

CC(=O)C[C@H](O)[C@@H](O)Cc1ccc(C)cc1

conformer	shape	relative energy (kcal/mol)
1	C1-C2-C4-C5 158°; C2-C4-C5-O6 62°; C4-C5-O6-H23 -52°; C4-C5-C7-O8 -179°; C5-C7-O8-H25 -42°; hydrogen bond O6-H···O3 2.01 Å; hydrogen bond O8-H···O6 2.18 Å	0.00
2	C1-C2-C4-C5 -93°; C2-C4-C5-O6 68°; C4-C5-O6-H23 -169°; C4-C5-C7-O8 177°; C5-C7-O8-H25 -179°; hydrogen bond O6-H···O8 2.15 Å	1.47
3	C1-C2-C4-C5 -167°; C2-C4-C5-O6 -59°; C4-C5-O6-H23 56°; C4-C5-C7-O8 64°; C5-C7-O8-H25 48°; hydrogen bond O6-H···O3 1.98 Å; hydrogen bond O8-H···O6 2.20 Å	1.68
4	C1-C2-C4-C5 -119°; C2-C4-C5-O6 51°; C4-C5-O6-H23 -101°; C4-C5-C7-O8 82°; C5-C7-O8-H25 -66°; hydrogen bond O6-H···O8 2.07 Å; hydrogen bond O8-H···O3 1.85 Å	1.84
5	C1-C2-C4-C5 -172°; C2-C4-C5-O6 -62°; C4-C5-O6-H23 61°; C4-C5-C7-O8 51°; C5-C7-O8-H25 165°; hydrogen bond O6-H···O3 2.05 Å	3.29